Enthalpies of isomers, calculated (isolated molecules, 298.15 K)

C8H15N5O2S (±3 kJ/mol):

isomer,relative enthalpy (kJ/mol)
CN(CC(C)(C)S(N)(=O)=O)c1cncnn1,0
C=C([C@@H](C)CS(N)(=O)=O)[C@H](C)c1nnn[nH]1,23
O=S(=O)(N[C@@H]1CCCCCN1)c1c[nH]nn1,43
CCOCSc1nncc(NNCCO)n1,137

C12H15ClFNO (±1.1 kJ/mol):

isomer,relative enthalpy (kJ/mol)
OC[C@@H]1CC[C@H](Cc2cncc(F)c2Cl)C1,0
OC[C@@H]1CC[C@@H](Cc2cncc(F)c2Cl)C1,0